# Conformers (computed, isolated molecules, atoms numbered as in the SMILES, hydrogens last, from a machine-learned potential, ±0.004 eV)

## CC[C@H]1C[C@@H]2CSCC[C@H]2SCO1

| conformer | shape | energy above the lowest (eV) |
| --- | --- | --- |
| 1 | C1-C2-C3-C4 180°; C4 on C5 equatorial; S11 on C10 equatorial | 0.000 |
| 2 | C1-C2-C3-C4 72°; C4 on C5 equatorial; S11 on C10 equatorial | 0.019 |
| 3 | C1-C2-C3-C4 177°; C4 on C5 equatorial; S11 on C10 equatorial | 0.110 |
| 4 | C1-C2-C3-C4 180° | 0.145 |
| 5 | C1-C2-C3-C4 72° | 0.162 |

## CC[C@H]1C[C@@H]2CSCC[C@@H]2SCO1

| conformer | shape | energy above the lowest (eV) |
| --- | --- | --- |
| 1 | C1-C2-C3-C4 179°; C4 on C5 equatorial; S11 on C10 axial | 0.000 |
| 2 | C1-C2-C3-C4 73°; C4 on C5 equatorial; S11 on C10 axial | 0.009 |
| 3 | C1-C2-C3-C4 175°; C4 on C5 equatorial; S11 on C10 axial | 0.043 |
| 4 | C1-C2-C3-C4 62°; C4 on C5 equatorial; S11 on C10 axial | 0.052 |
| 5 | C1-C2-C3-C4 178°; C4 on C5 axial; S11 on C10 equatorial | 0.057 |

## CC[C@H]1CC[C@H](B(O)O)O1

| conformer | shape | energy above the lowest (eV) |
| --- | --- | --- |
| 1 | C1-C2-C3-C4 66°; C5-C6-B7-O8 -111°; C6-B7-O8-H22 -3°; C6-B7-O9-H23 -179°; hydrogen bond O8-H···O10 2.12 Å | 0.000 |
| 2 | C1-C2-C3-C4 -64°; C5-C6-B7-O8 -107°; C6-B7-O8-H22 -3°; C6-B7-O9-H23 -178°; hydrogen bond O8-H···O10 2.13 Å | 0.021 |
| 3 | C1-C2-C3-C4 180°; C5-C6-B7-O8 -108°; C6-B7-O8-H22 -3°; C6-B7-O9-H23 2°; hydrogen bond O8-H···O10 2.12 Å | 0.104 |
| 4 | C1-C2-C3-C4 64°; C5-C6-B7-O8 98°; C6-B7-O8-H22 -175°; C6-B7-O9-H23 178° | 0.344 |

## CC[C@H]1CC[C@H](C(=O)OC)c2cnoc21

| conformer | shape | energy above the lowest (eV) |
| --- | --- | --- |
| 1 | C1-C2-C3-C4 62°; C5-C6-C7-O8 -10°; C6-C7-O9-C10 178° | 0.000 |
| 2 | C1-C2-C3-C4 70°; C5-C6-C7-O8 -5°; C6-C7-O9-C10 178° | 0.000 |
| 3 | C1-C2-C3-C4 -64°; C5-C6-C7-O8 -10°; C6-C7-O9-C10 178° | 0.008 |
| 4 | C1-C2-C3-C4 62°; C5-C6-C7-O8 -120°; C6-C7-O9-C10 -179° | 0.008 |
| 5 | C1-C2-C3-C4 -60°; C5-C6-C7-O8 -7°; C6-C7-O9-C10 178° | 0.040 |

## CC[C@H]1CC[C@@H](C(=O)OC)c2cnoc21

| conformer | shape | energy above the lowest (eV) |
| --- | --- | --- |
| 1 | C1-C2-C3-C4 62°; C5-C6-C7-O8 5°; C6-C7-O9-C10 -178° | 0.000 |
| 2 | C1-C2-C3-C4 -65°; C5-C6-C7-O8 5°; C6-C7-O9-C10 -178° | 0.004 |
| 3 | C1-C2-C3-C4 164°; C5-C6-C7-O8 4°; C6-C7-O9-C10 -178° | 0.018 |
| 4 | C1-C2-C3-C4 66°; C5-C6-C7-O8 13°; C6-C7-O9-C10 -178° | 0.045 |
| 5 | C1-C2-C3-C4 174°; C5-C6-C7-O8 127°; C6-C7-O9-C10 -179° | 0.052 |

## CC[C@H]1CC[C@H](C(=O)O[C@H]2CCNC2)CN1

| conformer | shape | energy above the lowest (eV) |
| --- | --- | --- |
| 1 | C1-C2-C3-C4 61°; C5-C6-C7-O8 -35°; C6-C7-O9-C10 176°; C7-O9-C10-C11 167°; C2 on C3 equatorial; C7 on C6 equatorial | 0.000 |
| 2 | C1-C2-C3-C4 -58°; C5-C6-C7-O8 -39°; C6-C7-O9-C10 177°; C7-O9-C10-C11 173°; C2 on C3 equatorial; C7 on C6 equatorial | 0.021 |
| 3 | C1-C2-C3-C4 177°; C5-C6-C7-O8 -73°; C6-C7-O9-C10 -179°; C7-O9-C10-C11 -65°; C2 on C3 equatorial; C7 on C6 equatorial; hydrogen bond N13-H···O8 2.23 Å | 0.038 |
| 4 | C1-C2-C3-C4 61°; C5-C6-C7-O8 -104°; C6-C7-O9-C10 -178°; C7-O9-C10-C11 -66°; C2 on C3 equatorial; C7 on C6 equatorial; hydrogen bond N13-H···O8 2.27 Å | 0.082 |
| 5 | C1-C2-C3-C4 63°; C5-C6-C7-O8 -110°; C6-C7-O9-C10 -178°; C7-O9-C10-C11 -56°; C2 on C3 equatorial; C7 on C6 equatorial | 0.104 |